Conformers, calculated (gas phase, atoms numbered as in the SMILES, hydrogens last, ±0.4 kJ/mol):

CC(=O)N[C@@H]1C[C@H]([N+](=O)[O-])Cc2ccc(NO)cc21

{"conformer": "1", "shape": "C1-C2-N4-C5 174°; C2-N4-C5-C6 -73°; C6-C7-N8-O9 69°; C14-C15-N16-O17 -28°; C15-N16-O17-H33 123°", "delta_e_kj_per_mol": 0.0}
{"conformer": "2", "shape": "C1-C2-N4-C5 -172°; C2-N4-C5-C6 -125°; C6-C7-N8-O9 78°; C14-C15-N16-O17 30°; C15-N16-O17-H33 -124°; hydrogen bond N4-H···O10 2.21 Å", "delta_e_kj_per_mol": 3.3}
{"conformer": "3", "shape": "C1-C2-N4-C5 177°; C2-N4-C5-C6 -82°; C6-C7-N8-O9 127°; C14-C15-N16-O17 -158°; C15-N16-O17-H33 -123°", "delta_e_kj_per_mol": 4.0}
{"conformer": "4", "shape": "C1-C2-N4-C5 174°; C2-N4-C5-C6 -80°; C6-C7-N8-O9 -53°; C14-C15-N16-O17 27°; C15-N16-O17-H33 -123°", "delta_e_kj_per_mol": 5.3}
{"conformer": "5", "shape": "C1-C2-N4-C5 176°; C2-N4-C5-C6 -84°; C6-C7-N8-O9 125°; C14-C15-N16-O17 -30°; C15-N16-O17-H33 123°", "delta_e_kj_per_mol": 5.9}

CC(=O)N[C@@H]1C[C@@H]([Si](C)(C)C)CC[C@@H]2CSC[C@@H]21

{"conformer": "1", "shape": "C1-C2-N4-C5 -179°; C2-N4-C5-C6 -154°; C6-C7-Si8-C9 -169°", "delta_e_kj_per_mol": 0.0}
{"conformer": "2", "shape": "C1-C2-N4-C5 178°; C2-N4-C5-C6 -152°; C6-C7-Si8-C9 -168°", "delta_e_kj_per_mol": 0.1}
{"conformer": "3", "shape": "C1-C2-N4-C5 178°; C2-N4-C5-C6 -74°; C6-C7-Si8-C9 -50°", "delta_e_kj_per_mol": 0.8}
{"conformer": "4", "shape": "C1-C2-N4-C5 -178°; C2-N4-C5-C6 -155°; C6-C7-Si8-C9 56°", "delta_e_kj_per_mol": 3.7}
{"conformer": "5", "shape": "C1-C2-N4-C5 -177°; C2-N4-C5-C6 61°; C6-C7-Si8-C9 -48°", "delta_e_kj_per_mol": 11.3}

CC(=O)N[C@@H]1C[C@@H]([Si](C)(C)C)CC[C@H]2CSC[C@H]21

{"conformer": "1", "shape": "C1-C2-N4-C5 176°; C2-N4-C5-C6 -71°; C6-C7-Si8-C9 173°", "delta_e_kj_per_mol": 0.0}
{"conformer": "2", "shape": "C1-C2-N4-C5 175°; C2-N4-C5-C6 -154°; C6-C7-Si8-C9 54°", "delta_e_kj_per_mol": 2.7}
{"conformer": "3", "shape": "C1-C2-N4-C5 178°; C2-N4-C5-C6 -149°; C6-C7-Si8-C9 -165°", "delta_e_kj_per_mol": 4.0}
{"conformer": "4", "shape": "C1-C2-N4-C5 177°; C2-N4-C5-C6 -77°; C6-C7-Si8-C9 -167°", "delta_e_kj_per_mol": 5.4}
{"conformer": "5", "shape": "C1-C2-N4-C5 -177°; C2-N4-C5-C6 -134°; C6-C7-Si8-C9 68°", "delta_e_kj_per_mol": 7.7}

CC(=O)N[C@@H]1C[C@@H]([Si](C)(C)CB(O)O)[C@@H]1N

{"conformer": "1", "shape": "C1-C2-N4-C5 170°; C2-N4-C5-C6 -179°; C6-C7-Si8-C9 -67°; C7-Si8-C11-B12 -83°; Si8-C11-B12-O13 75°; hydrogen bond O13-H···N16 1.86 Å", "delta_e_kj_per_mol": 0.0}
{"conformer": "2", "shape": "C1-C2-N4-C5 -179°; C2-N4-C5-C6 -84°; C6-C7-Si8-C9 172°; C7-Si8-C11-B12 177°; Si8-C11-B12-O13 85°", "delta_e_kj_per_mol": 30.7}
{"conformer": "3", "shape": "C1-C2-N4-C5 -180°; C2-N4-C5-C6 169°; C6-C7-Si8-C9 169°; C7-Si8-C11-B12 175°; Si8-C11-B12-O13 82°", "delta_e_kj_per_mol": 33.3}
{"conformer": "4", "shape": "C1-C2-N4-C5 -179°; C2-N4-C5-C6 -80°; C6-C7-Si8-C9 165°; C7-Si8-C11-B12 49°; Si8-C11-B12-O13 -96°", "delta_e_kj_per_mol": 40.3}
{"conformer": "5", "shape": "C1-C2-N4-C5 176°; C2-N4-C5-C6 -179°; C6-C7-Si8-C9 166°; C7-Si8-C11-B12 51°; Si8-C11-B12-O13 -97°", "delta_e_kj_per_mol": 40.6}

CC(=O)N[C@@H]1C[C@@H]([Si](C)(C)CB(O)O)[C@H]1N

{"conformer": "1", "shape": "C1-C2-N4-C5 179°; C2-N4-C5-C6 175°; C6-C7-Si8-C9 -70°; C7-Si8-C11-B12 -78°; Si8-C11-B12-O13 114°; hydrogen bond N16-H···O3 2.27 Å", "delta_e_kj_per_mol": 0.0}
{"conformer": "2", "shape": "C1-C2-N4-C5 179°; C2-N4-C5-C6 171°; C6-C7-Si8-C9 172°; C7-Si8-C11-B12 172°; Si8-C11-B12-O13 -92°; hydrogen bond N16-H···O3 2.23 Å", "delta_e_kj_per_mol": 1.0}
{"conformer": "3", "shape": "C1-C2-N4-C5 -180°; C2-N4-C5-C6 162°; C6-C7-Si8-C9 -70°; C7-Si8-C11-B12 -74°; Si8-C11-B12-O13 -53°", "delta_e_kj_per_mol": 8.7}
{"conformer": "4", "shape": "C1-C2-N4-C5 -175°; C2-N4-C5-C6 52°; C6-C7-Si8-C9 -69°; C7-Si8-C11-B12 73°; Si8-C11-B12-O13 69°", "delta_e_kj_per_mol": 20.7}

CC(=O)N[C@@H]1C[C@H]([Si](C)(C)CB(O)O)[C@@H]1N

{"conformer": "1", "shape": "C1-C2-N4-C5 175°; C2-N4-C5-C6 -179°; C6-C7-Si8-C9 -41°; C7-Si8-C11-B12 -34°; Si8-C11-B12-O13 78°; hydrogen bond O13-H···N16 1.90 Å", "delta_e_kj_per_mol": 0.0}
{"conformer": "2", "shape": "C1-C2-N4-C5 179°; C2-N4-C5-C6 177°; C6-C7-Si8-C9 71°; C7-Si8-C11-B12 79°; Si8-C11-B12-O13 83°; hydrogen bond N4-H···O14 1.97 Å; hydrogen bond N16-H···O3 2.24 Å", "delta_e_kj_per_mol": 1.8}
{"conformer": "3", "shape": "C1-C2-N4-C5 176°; C2-N4-C5-C6 167°; C6-C7-Si8-C9 -42°; C7-Si8-C11-B12 105°; Si8-C11-B12-O13 -61°; hydrogen bond O13-H···N16 1.88 Å", "delta_e_kj_per_mol": 5.3}
{"conformer": "4", "shape": "C1-C2-N4-C5 173°; C2-N4-C5-C6 -176°; C6-C7-Si8-C9 63°; C7-Si8-C11-B12 104°; Si8-C11-B12-O13 112°; hydrogen bond O14-H···N16 1.90 Å", "delta_e_kj_per_mol": 8.4}
{"conformer": "5", "shape": "C1-C2-N4-C5 177°; C2-N4-C5-C6 167°; C6-C7-Si8-C9 -53°; C7-Si8-C11-B12 57°; Si8-C11-B12-O13 87°", "delta_e_kj_per_mol": 22.7}